Computed bond dissociation enthalpy by substituent (isolated molecules, 298.15 K, ±2 kJ/mol):

substituent,molecule,product,bond dissociation enthalpy (kJ/mol)
H,CC(=O)Nc1ncccn1,CC(=O)Nc1n[c]ccn1 + [H],447
cyclopropyl,CC(=O)Nc1nccc(C2CC2)n1,CC(=O)Nc1n[c]cc(C2CC2)n1 + [H],448
phenyl,CC(=O)Nc1nccc(-c2ccccc2)n1,CC(=O)Nc1n[c]cc(-c2ccccc2)n1 + [H],449
dimethylamino,CC(=O)Nc1nccc(N(C)C)n1,CC(=O)Nc1n[c]cc(N(C)C)n1 + [H],449
bromo,CC(=O)Nc1nccc(Br)n1,CC(=O)Nc1n[c]cc(Br)n1 + [H],450
formyl,CC(=O)Nc1nccc(C=O)n1,CC(=O)Nc1n[c]cc(C=O)n1 + [H],450
methylthio,CSc1ccnc(NC(C)=O)n1,CSc1c[c]nc(NC(C)=O)n1 + [H],450
carbamoyl,CC(=O)Nc1nccc(C(N)=O)n1,CC(=O)Nc1n[c]cc(C(N)=O)n1 + [H],450
cyano,CC(=O)Nc1nccc(C#N)n1,CC(=O)Nc1n[c]cc(C#N)n1 + [H],451
chloro,CC(=O)Nc1nccc(Cl)n1,CC(=O)Nc1n[c]cc(Cl)n1 + [H],451
nitro,CC(=O)Nc1nccc([N+](=O)[O-])n1,CC(=O)Nc1n[c]cc([N+](=O)[O-])n1 + [H],453

substituent,molecule,product,bond dissociation enthalpy (kJ/mol)
isopropenyl,C=C(C)CC(O)(C#N)SC,C=C(C)C[C](C#N)SC + [OH],325
nitro,CSC(O)(C#N)C[N+](=O)[O-],CS[C](C#N)C[N+](=O)[O-] + [OH],326
vinyl,C=CCC(O)(C#N)SC,C=CC[C](C#N)SC + [OH],328
H,CSC(C)(O)C#N,CS[C](C)C#N + [OH],329
4-methoxyphenyl,COc1ccc(CC(O)(C#N)SC)cc1,COc1ccc(C[C](C#N)SC)cc1 + [OH],333
mercapto,CSC(O)(C#N)CS,CS[C](C#N)CS + [OH],334
dimethylamino,CSC(O)(C#N)CN(C)C,CS[C](C#N)CN(C)C + [OH],336
propynyl,CC#CCC(O)(C#N)SC,CC#CC[C](C#N)SC + [OH],338

substituent,molecule,product,bond dissociation enthalpy (kJ/mol)
amino,COC(=O)c1ccc(N)[nH]1,COC(=O)c1[c]cc(N)[nH]1 + [H],502
methoxy,COC(=O)c1ccc(OC)[nH]1,COC(=O)c1[c]cc(OC)[nH]1 + [H],502
hydroxy,COC(=O)c1ccc(O)[nH]1,COC(=O)c1[c]cc(O)[nH]1 + [H],502
2-oxopropyl,COC(=O)c1ccc(CC(C)=O)[nH]1,COC(=O)c1[c]cc(CC(C)=O)[nH]1 + [H],502
H,COC(=O)c1ccc[nH]1,COC(=O)c1[c]cc[nH]1 + [H],503
phenyl,COC(=O)c1ccc(-c2ccccc2)[nH]1,COC(=O)c1[c]cc(-c2ccccc2)[nH]1 + [H],503
bromo,COC(=O)c1ccc(Br)[nH]1,COC(=O)c1[c]cc(Br)[nH]1 + [H],503
chloro,COC(=O)c1ccc(Cl)[nH]1,COC(=O)c1[c]cc(Cl)[nH]1 + [H],503
acetamido,COC(=O)c1ccc(NC(C)=O)[nH]1,COC(=O)c1[c]cc(NC(C)=O)[nH]1 + [H],503
carboxy,COC(=O)c1ccc(C(=O)O)[nH]1,COC(=O)c1[c]cc(C(=O)O)[nH]1 + [H],504
methylsulfonyl,COC(=O)c1ccc(S(C)(=O)=O)[nH]1,COC(=O)c1[c]cc(S(C)(=O)=O)[nH]1 + [H],504
cyano,COC(=O)c1ccc(C#N)[nH]1,COC(=O)c1[c]cc(C#N)[nH]1 + [H],506